A relaxed molecule: calculated positions (Å); atoms in the order of the SMILES, hydrogens last

FCCOC(=S)COc1ccccc1

{"atoms": ["F", "C", "C", "O", "C", "S", "C", "O", "C", "C", "C", "C", "C", "C", "H", "H", "H", "H", "H", "H", "H", "H", "H", "H", "H"],
 "positions": [[-3.889, -0.478, 1.068], [-2.813, 0.051, 1.755], [-1.74, -0.985, 1.903], [-1.159, -1.177, 0.608], [-0.181, -2.055, 0.49], [0.418, -3.013, 1.663], [0.326, -2.113, -0.94], [0.072, -0.953, -1.69], [0.756, 0.178, -1.343], [1.719, 0.234, -0.34], [2.355, 1.448, -0.076], [2.043, 2.589, -0.799], [1.076, 2.516, -1.801], [0.433, 1.32, -2.073], [-2.447, 0.914, 1.2], [-3.16, 0.361, 2.74], [-2.145, -1.93, 2.263], [-0.966, -0.648, 2.594], [1.386, -2.366, -0.919], [-0.21, -2.915, -1.446], [1.983, -0.637, 0.241], [3.102, 1.488, 0.705], [2.539, 3.524, -0.586], [0.821, 3.398, -2.373], [-0.321, 1.247, -2.844]]}

Angles: F1–C2–C3 110°, C2–C3–O4 107°, C3–O4–C5 118°, O4–C5–S6 127°, O4–C5–C7 111°, S6–C5–C7 122°, C5–C7–O8 114°, C7–O8–C9 117°, O8–C9–C10 124°, O8–C9–C14 115°, C10–C9–C14 120°, C9–C10–C11 119°, C10–C11–C12 121°, C11–C12–C13 119°, C12–C13–C14 121°, C9–C14–C13 120°